**Conformers (calculated, gas phase, atoms numbered as in the SMILES, hydrogens last, ±0.4 kJ/mol)**

O=C(O)c1cc(CCO)ccc1Oc1cnc2csnc2c1:

conformer: shape, ΔE (kJ/mol)
1: O1-C2-O3-H23 0°; O1-C2-C4-C5 -17°; C5-C6-C7-C8 95°; C6-C7-C8-O9 -65°; C7-C8-O9-H29 61°, 0.0
2: O1-C2-O3-H23 0°; O1-C2-C4-C5 177°; C5-C6-C7-C8 95°; C6-C7-C8-O9 66°; C7-C8-O9-H29 -172°, 0.1
3: O1-C2-O3-H23 -1°; O1-C2-C4-C5 4°; C5-C6-C7-C8 90°; C6-C7-C8-O9 177°; C7-C8-O9-H29 67°, 2.8
4: O1-C2-O3-H23 0°; O1-C2-C4-C5 177°; C5-C6-C7-C8 -93°; C6-C7-C8-O9 -177°; C7-C8-O9-H29 -67°, 2.8
5: O1-C2-O3-H23 1°; O1-C2-C4-C5 -170°; C5-C6-C7-C8 -90°; C6-C7-C8-O9 -177°; C7-C8-O9-H29 -67°, 2.9

O=C(O)c1cc(Cl)cnn1:

1: O1-C2-O3-H11 180°; O1-C2-C4-C5 0°; hydrogen bond O3-H···N10 2.00 Å, 0.0
2: O1-C2-O3-H11 0°; O1-C2-C4-C5 1°, 14.7

O=C(O)c1cc(F)c(CCc2cnno2)cc1N[C@@H]1CCOCN1:

1: O1-C2-O3-H25 0°; O1-C2-C4-C5 -178°; C6-C8-C9-C10 81°; C8-C9-C10-C11 60°; C9-C10-C11-C12 -115°; N18 on C19 equatorial; hydrogen bond N18-H···O1 1.90 Å, 0.0
2: O1-C2-O3-H25 0°; O1-C2-C4-C5 -3°; C6-C8-C9-C10 -93°; C8-C9-C10-C11 63°; C9-C10-C11-C12 -98°; N18 on C19 equatorial, 13.1
3: O1-C2-O3-H25 0°; O1-C2-C4-C5 -175°; C6-C8-C9-C10 77°; C8-C9-C10-C11 -180°; C9-C10-C11-C12 9°; N18 on C19 axial; hydrogen bond N18-H···O1 1.91 Å, 13.9
4: O1-C2-O3-H25 0°; O1-C2-C4-C5 -178°; C6-C8-C9-C10 -61°; C8-C9-C10-C11 -65°; C9-C10-C11-C12 9°; N18 on C19 axial; hydrogen bond N18-H···O1 1.88 Å, 16.6

O=C(O)c1cc(F)c(S)o1:

1: O1-C2-O3-H11 0°; O1-C2-C4-C5 -1°; C6-C8-S9-H13 -104°, 0.0
2: O1-C2-O3-H11 0°; O1-C2-C4-C5 -179°; C6-C8-S9-H13 107°, 0.6
3: O1-C2-O3-H11 0°; O1-C2-C4-C5 0°; C6-C8-S9-H13 1°, 4.0
4: O1-C2-O3-H11 0°; O1-C2-C4-C5 -179°; C6-C8-S9-H13 -1°, 4.3
5: O1-C2-O3-H11 -180°; O1-C2-C4-C5 0°; C6-C8-S9-H13 -1°, 13.6

O=C(O)c1cc(NC(=O)[C@@H]2CNc3nnsc3[C@@H]2[N+](=O)[O-])nnn1:

1: O1-C2-O3-H25 -180°; O1-C2-C4-C5 0°; C5-C6-N7-C8 -7°; C6-N7-C8-O9 -1°; N7-C8-C10-C11 98°; hydrogen bond O3-H···N24 2.00 Å, 0.0
2: O1-C2-O3-H25 0°; O1-C2-C4-C5 1°; C5-C6-N7-C8 1°; C6-N7-C8-O9 -2°; N7-C8-C10-C11 -71°, 8.8
3: O1-C2-O3-H25 0°; O1-C2-C4-C5 176°; C5-C6-N7-C8 3°; C6-N7-C8-O9 -3°; N7-C8-C10-C11 -12°, 9.7
4: O1-C2-O3-H25 0°; O1-C2-C4-C5 -2°; C5-C6-N7-C8 -2°; C6-N7-C8-O9 7°; N7-C8-C10-C11 -159°, 10.6
5: O1-C2-O3-H25 0°; O1-C2-C4-C5 4°; C5-C6-N7-C8 -3°; C6-N7-C8-O9 -2°; N7-C8-C10-C11 32°, 14.4

O=C(O)c1cc(NC(=O)[C@@H]2CNc3nnsc3[C@H]2[N+](=O)[O-])nnn1:

1: O1-C2-O3-H25 -180°; O1-C2-C4-C5 0°; C5-C6-N7-C8 5°; C6-N7-C8-O9 1°; N7-C8-C10-C11 15°; hydrogen bond O3-H···N24 2.01 Å, 0.0
2: O1-C2-O3-H25 0°; O1-C2-C4-C5 1°; C5-C6-N7-C8 6°; C6-N7-C8-O9 1°; N7-C8-C10-C11 14°, 12.6
3: O1-C2-O3-H25 0°; O1-C2-C4-C5 -3°; C5-C6-N7-C8 -5°; C6-N7-C8-O9 3°; N7-C8-C10-C11 -101°, 14.2
4: O1-C2-O3-H25 0°; O1-C2-C4-C5 177°; C5-C6-N7-C8 5°; C6-N7-C8-O9 0°; N7-C8-C10-C11 13°, 18.0